# Calculated bond dissociation enthalpies of CP(C)CC(=O)C(O)C(=O)O (gas phase, 298.15 K, from a machine-learned potential, ±0.02 eV)

bond	radicals formed	bond dissociation enthalpy (eV)
C-P	[CH3] + C[P]CC(=O)C(O)C(=O)O	3.236
C-P	C[P]C + [CH2]C(=O)C(O)C(=O)O	2.987
C-C	[CH2]P(C)C + O=[C]C(O)C(=O)O	3.735
C-C	CP(C)C[C]=O + O=C(O)[CH]O	3.027
C-O	CP(C)CC(=O)[CH]C(=O)O + [OH]	3.931
C-C	CP(C)CC(=O)[CH]O + O=[C]O	3.200
C-O	CP(C)CC(=O)C(O)[C]=O + [OH]	4.813
C-H	[CH2]P(C)CC(=O)C(O)C(=O)O + [H]	4.247
C-H	CP(C)[CH]C(=O)C(O)C(=O)O + [H]	3.784
C-H	CP(C)CC(=O)[C](O)C(=O)O + [H]	3.353
O-H	CP(C)CC(=O)C([O])C(=O)O + [H]	4.792
O-H	CP(C)CC(=O)C(O)C([O])=O + [H]	4.901